## Reaction thermochemistry, calculated (isolated molecules, 298.15 K, ±0.5 kcal/mol)

| reaction | ΔH (kcal/mol) |
| --- | --- |
| C=COCNC(C)=O + chlorine, ClCl -> C=COC(Cl)NC(C)=O + hydrogen chloride, Cl | -29.7 |
| C=COCNC(C)=O + water, O -> C=COCN + acetic acid, CC(=O)O | 2.5 |
| C=COCO + water, O -> OCCOCO | -7.9 |
| C=COCO + hydrogen, [H][H] -> CCOCO | -28.4 |
| C=COCOC + chlorine, ClCl -> C=COCOCCl + hydrogen chloride, Cl | -31.6 |
| C=COCOC + bromine, BrBr -> COCOC(Br)CBr | -29.6 |
| C=COCOC(F)(F)F + 1,3-butadiene, C=CC=C -> FC(F)(F)OCOC1CC=CCC1 | -40.3 |
| C=COCOC(F)(F)F + water, O -> CC(O)OCOC(F)(F)F | -18.8 |
| C=COCP(C)C + hydrogen bromide, Br -> CC(Br)OCP(C)C | -19.3 |
| C=COCP(C)C + water, O -> CC(O)OCP(C)C | -16.5 |
| C=COCS + hydrogen bromide, Br -> SCOCCBr | -13.8 |
| C=COCS + bromine, BrBr -> SCOC(Br)CBr | -27.8 |